# Conformers (calculated, isolated molecules, atoms numbered as in the SMILES, hydrogens last, from a machine-learned potential, ±0.1 kcal/mol)

## COc1cccc(N)c1

| conformer | shape | energy above the lowest (kcal/mol) |
| --- | --- | --- |
| 1 | C1-O2-C3-C4 -1°; C6-C7-N8-H16 -157° | 0.00 |
| 2 | C1-O2-C3-C4 178°; C6-C7-N8-H16 25° | 0.28 |

## COc1cccc(OC(C)=O)c1

| conformer | shape | energy above the lowest (kcal/mol) |
| --- | --- | --- |
| 1 | C1-O2-C3-C4 178°; C6-C7-O8-C9 -128°; C7-O8-C9-C10 179° | 0.00 |
| 2 | C1-O2-C3-C4 -2°; C6-C7-O8-C9 64°; C7-O8-C9-C10 -180° | 0.27 |
| 3 | C1-O2-C3-C4 179°; C6-C7-O8-C9 -80°; C7-O8-C9-C10 180° | 0.31 |
| 4 | C1-O2-C3-C4 -180°; C6-C7-O8-C9 62°; C7-O8-C9-C10 -179° | 0.33 |
| 5 | C1-O2-C3-C4 178°; C6-C7-O8-C9 90°; C7-O8-C9-C10 1° | 3.67 |